# Calculated bond lengths and angles (gas phase, atoms numbered as in the SMILES, hydrogens last)

## COC(=O)CC(=O)c1cn(C(N)=O)nn1

bond	length (Å)
C1-O2	1.434
O2-C3	1.337
C3=O4	1.203
C3-C5	1.509
C5-C6	1.510
C6=O7	1.211
C6-C8	1.474
C8:C9	1.371
C9:N10	1.348
N10-C11	1.436
C11-N12	1.340
C11=O13	1.203
N10:N14	1.357
N14:N15	1.290
N15:C8	1.369

angle	value (degrees)
C1-O2-C3	114.3
O2-C3-O4	124.2
O2-C3-C5	111.0
O4-C3-C5	124.8
C3-C5-C6	110.8
C5-C6-O7	122.6
C5-C6-C8	116.3
O7-C6-C8	121.0
C6-C8-C9	128.8
C6-C8-N15	122.5
C9-C8-N15	108.7
C8-C9-N10	103.8
C9-N10-C11	126.7
C9-N10-N14	111.2

## COC(=O)C[C@H](Br)O[C@H]1CCC[C@@H](C(F)(F)C(C)C)C1

bond	length (Å)
C1-O2	1.433
O2-C3	1.338
C3=O4	1.205
C3-C5	1.510
C5-C6	1.507
C6-Br7	1.998
C6-O8	1.366
O8-C9	1.435
C9-C10	1.519
C10-C11	1.526
C11-C12	1.525
C12-C13	1.527
C13-C14	1.526
C14-F15	1.370
C14-F16	1.377
C14-C17	1.524
C17-C18	1.527
C17-C19	1.524
C13-C20	1.529
C20-C9	1.516

angle	value (degrees)
C1-O2-C3	114.4
O2-C3-O4	123.9
O2-C3-C5	111.3
O4-C3-C5	124.8
C3-C5-C6	109.6
C5-C6-Br7	108.3
C5-C6-O8	108.7
Br7-C6-O8	111.0
C6-O8-C9	115.1
O8-C9-C10	111.1
O8-C9-C20	106.2
C10-C9-C20	111.5
C9-C10-C11	110.1
C10-C11-C12	111.0

## COC(=O)C[C@H](Br)O[C@@H]1CCC[C@H](C(F)(F)C(C)C)C1

bond	length (Å)
C1-O2	1.434
O2-C3	1.336
C3=O4	1.206
C3-C5	1.510
C5-C6	1.507
C6-Br7	1.997
C6-O8	1.366
O8-C9	1.436
C9-C10	1.512
C10-C11	1.525
C11-C12	1.525
C12-C13	1.529
C13-C14	1.521
C14-F15	1.373
C14-F16	1.373
C14-C17	1.521
C17-C18	1.525
C17-C19	1.524
C13-C20	1.528
C20-C9	1.520

angle	value (degrees)
C1-O2-C3	114.4
O2-C3-O4	123.9
O2-C3-C5	111.6
O4-C3-C5	124.4
C3-C5-C6	109.0
C5-C6-Br7	108.7
C5-C6-O8	108.8
Br7-C6-O8	110.9
C6-O8-C9	114.8
O8-C9-C10	107.6
O8-C9-C20	109.6
C10-C9-C20	111.8
C9-C10-C11	110.2
C10-C11-C12	111.4